Geometry (calculated, gas phase, Å, at the energy minimum)

35
C15H19N
H 0.536 -0.660 1.488
C 1.256 0.536 -2.779
C 1.269 0.310 -0.280
H 2.632 1.879 2.525
C -0.502 -3.350 1.535
C 2.715 2.372 0.353
H 3.232 0.259 0.714
H 0.475 1.285 -2.736
C -3.197 1.045 -1.235
H 1.638 0.269 -3.754
C 1.728 -0.026 -1.667
H -1.817 -0.222 -2.288
H 2.513 -0.775 -1.741
H 1.003 2.127 1.749
H -3.613 1.478 -2.136
C -0.556 -1.486 -0.180
H -1.917 -3.198 0.012
N -3.705 1.489 -0.084
H -3.623 1.318 1.963
C 0.721 -0.924 0.444
H 0.473 1.059 -0.355
C -1.667 -0.457 -0.155
H 0.370 -2.954 2.038
C -2.200 -0.006 1.051
C 2.049 1.891 1.617
H -1.849 -0.405 1.993
C -1.037 -2.757 0.469
C 2.395 0.919 0.525
C -2.190 0.088 -1.321
H 1.489 -1.703 0.444
H -0.929 -4.259 1.932
C -3.200 0.957 1.034
H 2.114 2.928 -0.352
H -0.353 -1.707 -1.232
H 3.748 2.680 0.412
SMILES: C=C[C@H](C[C@H](C=C)C1CC1)c1ccncc1